Molecules in contact (computed, gas phase, best geometry found, against the relaxed molecules far apart, from a machine-learned potential, ±0.1 kcal/mol)

pair: binding energy (kcal/mol); closest contact
C[C@@H]1CNC1=O with C: 1.7; H···H 2.54 Å
CC with COC: 1.7; H···H 2.52 Å